Computed vibrations (gas phase, harmonic):

**COC(=O)CC(C)(OC)OC, C7H14O4**

Harmonic vibrations (cm^-1): 37, 67, 116, 123, 138, 158, 172, 188, 209, 238, 274, 289, 319, 338, 372, 410, 444, 553, 581, 666, 741, 806, 866, 916, 941, 954, 1048, 1096, 1098, 1123, 1158, 1186, 1186, 1190, 1202, 1220, 1227, 1265, 1281, 1316, 1362, 1424, 1468, 1474, 1476, 1484, 1494, 1496, 1501, 1507, 1509, 1512, 1524, 1532, 1793, 3029, 3040, 3062, 3067, 3093, 3098, 3112, 3142, 3146, 3147, 3150, 3154, 3162, 3181
Zero-point energy: 133.9 kcal/mol
Entropy at 298.15 K (vibrations below 60 cm^-1 counted as 60): 468.1 J/(mol K)
Rotational constants (GHz): 2.080, 0.706, 0.612

**COc1nc(C)cc2nc(C(=O)NCN)nnc12, C10H12N6O2**

Harmonic vibrations (cm^-1): 33, 39, 75, 93, 96, 124, 128, 143, 177, 193, 233, 235, 255, 273, 289, 303, 382, 383, 430, 437, 492, 496, 542, 564, 575, 595, 644, 670, 688, 720, 789, 802, 816, 852, 870, 876, 945, 974, 1003, 1012, 1034, 1047, 1066, 1101, 1140, 1170, 1184, 1189, 1217, 1242, 1260, 1288, 1314, 1394, 1404, 1414, 1416, 1436, 1462, 1466, 1483, 1492, 1495, 1505, 1507, 1508, 1545, 1570, 1620, 1656, 1672, 1757, 3049, 3062, 3083, 3118, 3138, 3144, 3148, 3181, 3219, 3512, 3600, 3619
Zero-point energy: 146.1 kcal/mol
Entropy at 298.15 K (vibrations below 60 cm^-1 counted as 60): 544.0 J/(mol K)
Rotational constants (GHz): 1.023, 0.200, 0.170

**CC[C@](O)(Br)[C@H]1COCCCC[C@H]1OC, C11H21BrO3**

Harmonic vibrations (cm^-1): 41, 44, 76, 107, 121, 143, 157, 170, 183, 196, 223, 246, 278, 281, 296, 320, 336, 349, 371, 386, 421, 482, 502, 516, 557, 591, 627, 656, 732, 794, 821, 840, 894, 904, 959, 981, 993, 1004, 1018, 1033, 1064, 1095, 1111, 1121, 1131, 1140, 1154, 1166, 1186, 1210, 1216, 1227, 1250, 1256, 1280, 1299, 1315, 1330, 1339, 1366, 1369, 1373, 1376, 1397, 1411, 1412, 1419, 1429, 1436, 1478, 1481, 1484, 1491, 1500, 1502, 1504, 1506, 1506, 1518, 1522, 1536, 3000, 3001, 3015, 3024, 3024, 3030, 3043, 3046, 3052, 3055, 3070, 3080, 3086, 3091, 3106, 3113, 3115, 3129, 3146, 3148, 3625
Zero-point energy: 199.5 kcal/mol
Entropy at 298.15 K (vibrations below 60 cm^-1 counted as 60): 538.4 J/(mol K)
Rotational constants (GHz): 0.592, 0.360, 0.318

**CC[C@](O)(Br)[C@H]1COCCCC[C@@H]1OC, C11H21BrO3**

Harmonic vibrations (cm^-1): 58, 76, 106, 119, 140, 143, 157, 177, 200, 206, 219, 230, 262, 288, 305, 308, 316, 337, 350, 415, 432, 494, 514, 536, 582, 652, 672, 720, 759, 783, 821, 841, 850, 876, 909, 956, 976, 988, 1013, 1027, 1064, 1088, 1102, 1112, 1136, 1145, 1151, 1156, 1182, 1186, 1227, 1228, 1243, 1255, 1279, 1299, 1308, 1319, 1335, 1349, 1374, 1381, 1384, 1402, 1413, 1420, 1422, 1423, 1427, 1480, 1485, 1490, 1494, 1497, 1498, 1508, 1511, 1514, 1518, 1520, 1532, 2999, 3008, 3010, 3024, 3039, 3042, 3044, 3045, 3059, 3066, 3069, 3077, 3087, 3099, 3110, 3118, 3129, 3133, 3134, 3138, 3623
Zero-point energy: 199.7 kcal/mol
Entropy at 298.15 K (vibrations below 60 cm^-1 counted as 60): 530.8 J/(mol K)
Rotational constants (GHz): 0.713, 0.325, 0.266